Calculated vibrations of C#CC/C=C\C(=C)[C@@H]1CO1, C9H10O (isolated molecules, harmonic)

Vibrational wavenumbers, cm⁻¹: 40, 42, 98, 155, 190, 238, 266, 320, 337, 390, 484, 492, 629, 649, 653, 677, 715, 767, 806, 877, 902, 929, 934, 969, 971, 996, 1049, 1053, 1114, 1162, 1191, 1216, 1271, 1285, 1317, 1328, 1403, 1455, 1458, 1489, 1524, 1647, 1698, 2174, 3056, 3104, 3114, 3136, 3151, 3157, 3175, 3203, 3257, 3462
Zero-point energy: 425.7 kJ/mol
Entropy at 298.15 K (vibrations below 60 cm^-1 counted as 60): 417.0 J/(mol K)
Rotational constants (GHz): 1.963, 0.932, 0.721